Bond lengths and angles of CS[C@@H]1CCC[C@H]1C=O, calculated (gas phase, atoms numbered as in the SMILES, hydrogens last)

| bond | length (Å) |
| --- | --- |
| C1-S2 | 1.801 |
| S2-C3 | 1.803 |
| C3-C4 | 1.532 |
| C4-C5 | 1.525 |
| C5-C6 | 1.528 |
| C6-C7 | 1.550 |
| C7-C8 | 1.507 |
| C8=O9 | 1.207 |
| C7-C3 | 1.541 |
| C1-H10 | 1.087 |
| C1-H11 | 1.089 |
| C1-H12 | 1.087 |
| C3-H13 | 1.091 |
| C4-H14 | 1.088 |
| C4-H15 | 1.093 |
| C5-H16 | 1.089 |
| C5-H17 | 1.092 |
| C6-H18 | 1.090 |
| C6-H19 | 1.091 |
| C7-H20 | 1.093 |
| C8-H21 | 1.107 |

| angle | value (degrees) |
| --- | --- |
| C1-S2-C3 | 99.1 |
| S2-C3-C4 | 110.8 |
| S2-C3-C7 | 114.6 |
| C4-C3-C7 | 105.5 |
| C3-C4-C5 | 103.2 |
| C4-C5-C6 | 102.6 |
| C5-C6-C7 | 103.9 |
| C6-C7-C8 | 110.0 |
| C6-C7-C3 | 105.9 |
| C8-C7-C3 | 113.4 |
| C7-C8-O9 | 125.7 |